## Isomers of C14H25N5O3, calculated (gas phase, 298.15 K, ±0.3 kcal/mol)

isomer: ΔH relative to the lowest isomer listed (kcal/mol)
CCNN(CNc1ccc(NO)cc1CO)[C@@H]1CNO[C@H]1C: 0.0
CCNN(CNc1ccc(NO)cc1CO)[C@@H]1CNO[C@@H]1C: 3.0